Reaction enthalpies from bond strengths, calculated (isolated molecules, 298.15 K, bond dissociation enthalpies in kcal/mol, ±0.6 kcal/mol):

OCc1ccc(C2CC2)nc1 + CCl (chloromethane) → CC(O)c1ccc(C2CC2)nc1 + Cl (hydrogen chloride): ΔH -10.0 kcal/mol
  broken: C-H in OCc1ccc(C2CC2)nc1 83.3, C-Cl in CCl (chloromethane) 83.6
  formed: C-C in CC(O)c1ccc(C2CC2)nc1 73.9, H-Cl in Cl (hydrogen chloride) 103.0